Effects of one substituent, computed (gas phase, 298.15 K, from a machine-learned potential, ±0.6 kcal/mol):

Addition of methanol to the carbonyl group with CO

{"substituent": "difluoromethyl", "molecule": "O=C(Cc1cccs1)C(F)F", "product": "COC(O)(Cc1cccs1)C(F)F", "reaction_enthalpy_kcal_per_mol": -15.6}
{"substituent": "H", "molecule": "O=CCc1cccs1", "product": "COC(O)Cc1cccs1", "reaction_enthalpy_kcal_per_mol": -14.1}
{"substituent": "carboxymethyl", "molecule": "O=C(O)CC(=O)Cc1cccs1", "product": "COC(O)(CC(=O)O)Cc1cccs1", "reaction_enthalpy_kcal_per_mol": -13.0}
{"substituent": "chloromethyl", "molecule": "O=C(CCl)Cc1cccs1", "product": "COC(O)(CCl)Cc1cccs1", "reaction_enthalpy_kcal_per_mol": -12.5}
{"substituent": "hydroxymethyl", "molecule": "O=C(CO)Cc1cccs1", "product": "COC(O)(CO)Cc1cccs1", "reaction_enthalpy_kcal_per_mol": -11.0}
{"substituent": "phenyl", "molecule": "O=C(Cc1cccs1)c1ccccc1", "product": "COC(O)(Cc1cccs1)c1ccccc1", "reaction_enthalpy_kcal_per_mol": -9.5}
{"substituent": "2-hydroxyethyl", "molecule": "O=C(CCO)Cc1cccs1", "product": "COC(O)(CCO)Cc1cccs1", "reaction_enthalpy_kcal_per_mol": -8.9}
{"substituent": "4-aminophenyl", "molecule": "Nc1ccc(C(=O)Cc2cccs2)cc1", "product": "COC(O)(Cc1cccs1)c1ccc(N)cc1", "reaction_enthalpy_kcal_per_mol": -8.5}
{"substituent": "4-methoxyphenyl", "molecule": "COc1ccc(C(=O)Cc2cccs2)cc1", "product": "COc1ccc(C(O)(Cc2cccs2)OC)cc1", "reaction_enthalpy_kcal_per_mol": -8.3}
{"substituent": "dimethylphosphino", "molecule": "CP(C)C(=O)Cc1cccs1", "product": "COC(O)(Cc1cccs1)P(C)C", "reaction_enthalpy_kcal_per_mol": -6.3}

Bond dissociation enthalpy

{"substituent": "acetyl", "molecule": "CC(=O)C(N)C(=O)OCCN", "product": "CC(=O)C([NH])C(=O)OCCN + [H]", "bond_dissociation_enthalpy_kcal_per_mol": 100.6}
{"substituent": "tert-butyl", "molecule": "CC(C)(C)C(N)C(=O)OCCN", "product": "CC(C)(C)C([NH])C(=O)OCCN + [H]", "bond_dissociation_enthalpy_kcal_per_mol": 100.8}
{"substituent": "phenyl", "molecule": "NCCOC(=O)C(N)c1ccccc1", "product": "[NH]C(C(=O)OCCN)c1ccccc1 + [H]", "bond_dissociation_enthalpy_kcal_per_mol": 101.0}
{"substituent": "ethyl", "molecule": "CCC(N)C(=O)OCCN", "product": "CCC([NH])C(=O)OCCN + [H]", "bond_dissociation_enthalpy_kcal_per_mol": 101.2}
{"substituent": "benzyl", "molecule": "NCCOC(=O)C(N)Cc1ccccc1", "product": "[NH]C(Cc1ccccc1)C(=O)OCCN + [H]", "bond_dissociation_enthalpy_kcal_per_mol": 101.3}
{"substituent": "methyl", "molecule": "CC(N)C(=O)OCCN", "product": "CC([NH])C(=O)OCCN + [H]", "bond_dissociation_enthalpy_kcal_per_mol": 101.3}
{"substituent": "mercapto", "molecule": "NCCOC(=O)C(N)S", "product": "[NH]C(S)C(=O)OCCN + [H]", "bond_dissociation_enthalpy_kcal_per_mol": 101.4}
{"substituent": "methoxycarbonyl", "molecule": "COC(=O)C(N)C(=O)OCCN", "product": "COC(=O)C([NH])C(=O)OCCN + [H]", "bond_dissociation_enthalpy_kcal_per_mol": 102.0}
{"substituent": "vinyl", "molecule": "C=CC(N)C(=O)OCCN", "product": "C=CC([NH])C(=O)OCCN + [H]", "bond_dissociation_enthalpy_kcal_per_mol": 102.6}
{"substituent": "carboxy", "molecule": "NCCOC(=O)C(N)C(=O)O", "product": "[NH]C(C(=O)O)C(=O)OCCN + [H]", "bond_dissociation_enthalpy_kcal_per_mol": 103.8}
{"substituent": "bromo", "molecule": "NCCOC(=O)C(N)Br", "product": "[NH]C(Br)C(=O)OCCN + [H]", "bond_dissociation_enthalpy_kcal_per_mol": 105.7}
{"substituent": "nitro", "molecule": "NCCOC(=O)C(N)[N+](=O)[O-]", "product": "[NH]C(C(=O)OCCN)[N+](=O)[O-] + [H]", "bond_dissociation_enthalpy_kcal_per_mol": 106.4}

Hydrolysis of the C(=O)-N bond with O

{"substituent": "ethyl", "molecule": "CCCC(=O)N(C)Cc1ccco1", "product": "CCCC(=O)O + CNCc1ccco1", "reaction_enthalpy_kcal_per_mol": 5.1}
{"substituent": "H", "molecule": "CC(=O)N(C)Cc1ccco1", "product": "CC(=O)O + CNCc1ccco1", "reaction_enthalpy_kcal_per_mol": 5.1}
{"substituent": "difluoromethyl", "molecule": "CN(Cc1ccco1)C(=O)CC(F)F", "product": "CNCc1ccco1 + O=C(O)CC(F)F", "reaction_enthalpy_kcal_per_mol": 6.3}
{"substituent": "oxiranyl", "molecule": "CN(Cc1ccco1)C(=O)CC1CO1", "product": "CNCc1ccco1 + O=C(O)CC1CO1", "reaction_enthalpy_kcal_per_mol": 6.5}
{"substituent": "mercapto", "molecule": "CN(Cc1ccco1)C(=O)CS", "product": "CNCc1ccco1 + O=C(O)CS", "reaction_enthalpy_kcal_per_mol": 7.0}
{"substituent": "2-hydroxyethyl", "molecule": "CN(Cc1ccco1)C(=O)CCCO", "product": "CNCc1ccco1 + O=C(O)CCCO", "reaction_enthalpy_kcal_per_mol": 7.5}
{"substituent": "4-chlorophenyl", "molecule": "CN(Cc1ccco1)C(=O)Cc1ccc(Cl)cc1", "product": "CNCc1ccco1 + O=C(O)Cc1ccc(Cl)cc1", "reaction_enthalpy_kcal_per_mol": 7.7}